# Conformers, computed (gas phase, atoms numbered as in the SMILES, hydrogens last, ±0.1 kcal/mol)

## O[C@@H]1CS[C@@H]2[C@@H]1CC[C@@H]2OC(F)(F)F

conformer  shape                                                        ΔE (kcal/mol)
1          H15-O1-C2-C3 -59°; C8-C9-O10-C11 134°; C9-O10-C11-F12 176°   0.00
2          H15-O1-C2-C3 -60°; C8-C9-O10-C11 103°; C9-O10-C11-F12 -177°  0.07
3          H15-O1-C2-C3 38°; C8-C9-O10-C11 134°; C9-O10-C11-F12 56°     0.19
4          H15-O1-C2-C3 38°; C8-C9-O10-C11 102°; C9-O10-C11-F12 -58°    0.24
5          H15-O1-C2-C3 -59°; C8-C9-O10-C11 -58°; C9-O10-C11-F12 165°   6.30

## O[C@@H]1CS[C@@H]2[C@H]1CC[C@H]2OC(F)(F)F

conformer  shape                                                         ΔE (kcal/mol)
1          H15-O1-C2-C3 46°; C8-C9-O10-C11 -149°; C9-O10-C11-F12 -176°   0.00
2          H15-O1-C2-C3 45°; C8-C9-O10-C11 -102°; C9-O10-C11-F12 -63°    0.22
3          H15-O1-C2-C3 48°; C8-C9-O10-C11 -90°; C9-O10-C11-F12 -62°     1.61
4          H15-O1-C2-C3 47°; C8-C9-O10-C11 -160°; C9-O10-C11-F12 -61°    1.74
5          H15-O1-C2-C3 -53°; C8-C9-O10-C11 -148°; C9-O10-C11-F12 -176°  2.16